## Geometry and vibrations of CN[C@@H]1[C@H](/C=N/O)CN[C@@H]1/N=C/[C@H]1CCC[C@H]1C(=O)OC, C14H24N4O3, calculated (isolated molecules, Å, at the energy minimum)

45
CN[C@@H]1[C@H](/C=N/O)CN[C@@H]1/N=C/[C@H]1CCC[C@H]1C(=O)OC
C -2.0921 -1.8490 1.4421
N -2.0338 -1.1720 0.1547
C -2.6179 0.1479 0.1908
C -2.7814 0.8050 -1.2078
C -1.8225 0.2998 -2.2312
N -2.2793 -0.1773 -3.3198
O -1.2266 -0.5542 -4.1793
C -2.5534 2.3110 -0.9542
N -2.4818 2.4318 0.5065
C -1.8726 1.2229 1.0024
N -0.4469 1.1351 0.6880
C 0.3461 1.0203 1.6713
C 1.8299 0.9283 1.5072
C 2.5161 -0.0294 2.5067
C 3.7331 -0.6113 1.7536
C 3.7869 0.1327 0.4115
C 2.3208 0.5012 0.1219
C 1.6049 -0.7235 -0.3862
O 1.1577 -1.6079 0.3077
O 1.5796 -0.7579 -1.7234
C 1.0261 -1.9595 -2.2857
H -3.1343 -2.0203 1.7114
H -1.6153 -1.2937 2.2606
H -1.5958 -2.8130 1.3588
H -1.0605 -1.1048 -0.1167
H -3.6115 0.0586 0.6330
H -3.7841 0.6139 -1.5829
H -0.7503 0.3897 -2.0639
H -1.7023 -0.8664 -4.9518
H -3.3706 2.9159 -1.3425
H -1.6285 2.6309 -1.4436
H -1.9830 3.2601 0.8004
H -2.0368 1.1341 2.0820
H -0.0311 0.9982 2.7031
H 2.2283 1.9346 1.6785
H 2.8089 0.5010 3.4116
H 1.8313 -0.8255 2.7921
H 3.5813 -1.6751 1.5818
H 4.6603 -0.4975 2.3118
H 4.3562 1.0581 0.5093
H 4.2405 -0.4517 -0.3877
H 2.2286 1.2871 -0.6234
H 1.0707 -1.8216 -3.3582
H -0.0066 -2.0879 -1.9721
H 1.6116 -2.8188 -1.9682

Harmonic vibrations (cm^-1): 26, 39, 56, 73, 78, 84, 94, 118, 130, 137, 148, 163, 169, 175, 197, 206, 226, 247, 265, 274, 294, 319, 340, 357, 387, 397, 405, 490, 509, 521, 563, 586, 607, 666, 674, 732, 764, 775, 814, 833, 855, 864, 877, 898, 909, 924, 939, 952, 971, 985, 987, 1006, 1017, 1029, 1039, 1048, 1059, 1074, 1090, 1114, 1137, 1149, 1162, 1174, 1177, 1187, 1195, 1201, 1215, 1233, 1238, 1240, 1246, 1260, 1269, 1281, 1290, 1301, 1308, 1312, 1333, 1339, 1348, 1358, 1367, 1378, 1387, 1405, 1418, 1445, 1452, 1458, 1484, 1490, 1492, 1498, 1499, 1500, 1507, 1516, 1524, 1526, 1700, 1712, 1772, 2969, 2986, 3008, 3009, 3010, 3051, 3062, 3064, 3065, 3072, 3074, 3090, 3102, 3107, 3111, 3118, 3118, 3128, 3129, 3148, 3196, 3529, 3547, 3844
Zero-point energy: 1020.4 kJ/mol
Entropy at 298.15 K (vibrations below 60 cm^-1 counted as 60): 636.6 J/(mol K)
Rotational constants (GHz): 0.427, 0.254, 0.203